# Conformers, calculated (isolated molecules, atoms numbered as in the SMILES, hydrogens last, from a machine-learned potential, ±0.4 kJ/mol)

## O=Cc1ccc(S)cc1OC(F)(F)F

conformer: shape | energy above the lowest (kJ/mol)
1: O1-C2-C3-C4 1°; C5-C6-S7-H18 -179°; C8-C9-O10-C11 -82°; C9-O10-C11-F12 64° | 0.0
2: O1-C2-C3-C4 0°; C5-C6-S7-H18 -1°; C8-C9-O10-C11 81°; C9-O10-C11-F12 176° | 0.0
3: O1-C2-C3-C4 -1°; C5-C6-S7-H18 -179°; C8-C9-O10-C11 -12°; C9-O10-C11-F12 -175° | 1.8
4: O1-C2-C3-C4 -178°; C5-C6-S7-H18 -1°; C8-C9-O10-C11 85°; C9-O10-C11-F12 50° | 10.2

## OCc1ccc(CCl)cc1

1: H11-O1-C2-C3 58°; O1-C2-C3-C4 -136°; C5-C6-C7-Cl8 99° | 0.0
2: H11-O1-C2-C3 57°; O1-C2-C3-C4 44°; C5-C6-C7-Cl8 94° | 0.3
3: H11-O1-C2-C3 -177°; O1-C2-C3-C4 2°; C5-C6-C7-Cl8 90° | 3.3

## N#CC/C=N\C(=O)CN

1: C2-C3-C4-N5 142°; C4-N5-C6-O7 62°; N5-C6-C8-N9 -178°; C6-C8-N9-H15 -59° | 0.0
2: C2-C3-C4-N5 147°; C4-N5-C6-O7 62°; N5-C6-C8-N9 164°; C6-C8-N9-H15 40° | 2.0
3: C2-C3-C4-N5 151°; C4-N5-C6-O7 60°; N5-C6-C8-N9 164°; C6-C8-N9-H15 159° | 2.0
4: C2-C3-C4-N5 167°; C4-N5-C6-O7 81°; N5-C6-C8-N9 45°; C6-C8-N9-H15 -79° | 2.0

## CSc1cc2cccc(C(F)(F)F)c2[nH]1

1: C1-S2-C3-C4 100°; C8-C9-C10-F11 14° | 0.0
2: C1-S2-C3-C4 -6°; C8-C9-C10-F11 18° | 1.1

## COC(=O)[C@@H]1CC[C@@]2(C#N)CCC[C@@H]12

1: C1-O2-C3-O4 -1°; O2-C3-C5-C6 -77° | 0.0
2: C1-O2-C3-O4 1°; O2-C3-C5-C6 -177° | 0.5
3: C1-O2-C3-O4 1°; O2-C3-C5-C6 88° | 3.1
4: C1-O2-C3-O4 0°; O2-C3-C5-C6 174° | 6.7

## COC(=O)[C@@H]1CC[C@]2(C#N)CCC[C@@H]12

1: C1-O2-C3-O4 0°; O2-C3-C5-C6 -145° | 0.0
2: C1-O2-C3-O4 -1°; O2-C3-C5-C6 -85° | 0.2
3: C1-O2-C3-O4 1°; O2-C3-C5-C6 65° | 5.0